Computed isomers (isolated molecules, 298.15 K, machine-learned potential, ±1.2 kJ/mol)

C12H21NO3S

isomer: enthalpy above the lowest of these (kJ/mol)
CC(C)([N+](=O)[O-])[C@@]1(C)CCC[C@@H]2COCS[C@@H]21: 15
CC(C)([N+](=O)[O-])[C@@]1(C)CCC[C@H]2COCS[C@H]21: 8
CC(C)([N+](=O)[O-])[C@@]1(C)CCC[C@@H]2COCS[C@H]21: 17
CC(C)([N+](=O)[O-])[C@@]1(C)CCC[C@H]2COCS[C@@H]21: 0

C10H16BrNO4

CC(=O)[C@@H]1CCCN[C@]1(C(=O)CO)[C@@H](O)Br: 25
CC(=O)[C@@H]1CCCN[C@@]1(C(=O)CO)[C@H](O)Br: 0
CC(=O)[C@@H]1CCCN[C@@]1(C(=O)CO)[C@@H](O)Br: 11
CC(=O)[C@@H]1CCCN[C@]1(C(=O)CO)[C@H](O)Br: 13

C6H13NO2S

COC/C(=N\CSC)OC: 155
COC(=O)C[C@@H](N)CSC: 0
CN(C)/C=C/[C@@H](O)[S@](C)=O: 174
CSCOC(=O)CN(C)C: 68
CCC/C=N/CS(C)(=O)=O: 91

C16H27N5

CC(C)CN(c1cncnn1)[C@@H]1C[C@H]2CCCC[C@H]2CN1: 16
CC(C)CN(c1cncnn1)[C@@H]1C[C@H]2CCCC[C@@H]2CN1: 14
CC(C)CN(c1cncnn1)[C@@H]1C[C@@H]2CCCC[C@@H]2CN1: 31
CC(C)CN(c1cncnn1)[C@@H]1C[C@@H]2CCCC[C@H]2CN1: 0